**Conformers, calculated (gas phase, atoms numbered as in the SMILES, hydrogens last, machine-learned potential, ±0.4 kJ/mol)**

**C#CCC/C(=N\O)c1ccco1**

conformer,shape,relative energy (kJ/mol)
1,C2-C3-C4-C5 -180°; C3-C4-C5-N6 -86°; C5-N6-O7-H18 -179°; C4-C5-C8-C9 179°,0.0
2,C2-C3-C4-C5 -62°; C3-C4-C5-N6 -78°; C5-N6-O7-H18 -178°; C4-C5-C8-C9 -166°,0.6
3,C2-C3-C4-C5 61°; C3-C4-C5-N6 -111°; C5-N6-O7-H18 -180°; C4-C5-C8-C9 -165°,4.0
4,C2-C3-C4-C5 61°; C3-C4-C5-N6 -107°; C5-N6-O7-H18 179°; C4-C5-C8-C9 8°,8.2

**C#CCC/C(=N/O)c1cccs1**

conformer,shape,relative energy (kJ/mol)
1,C2-C3-C4-C5 -178°; C3-C4-C5-N6 -102°; C5-N6-O7-H18 179°; C4-C5-C8-C9 5°,0.0
2,C2-C3-C4-C5 -178°; C3-C4-C5-N6 -103°; C5-N6-O7-H18 177°; C4-C5-C8-C9 -165°,4.8
3,C2-C3-C4-C5 61°; C3-C4-C5-N6 -111°; C5-N6-O7-H18 178°; C4-C5-C8-C9 -160°,7.5
4,C2-C3-C4-C5 60°; C3-C4-C5-N6 -112°; C5-N6-O7-H18 177°; C4-C5-C8-C9 -157°,7.6

**C#CCC/C(=N\O)c1cccs1**

conformer,shape,relative energy (kJ/mol)
1,C2-C3-C4-C5 -177°; C3-C4-C5-N6 -86°; C5-N6-O7-H18 -179°; C4-C5-C8-C9 -2°,0.0
2,C2-C3-C4-C5 -65°; C3-C4-C5-N6 -77°; C5-N6-O7-H18 -178°; C4-C5-C8-C9 -7°,1.0
3,C2-C3-C4-C5 -179°; C3-C4-C5-N6 -81°; C5-N6-O7-H18 -178°; C4-C5-C8-C9 -177°,5.7
4,C2-C3-C4-C5 61°; C3-C4-C5-N6 -108°; C5-N6-O7-H18 180°; C4-C5-C8-C9 9°,6.1
5,C2-C3-C4-C5 -62°; C3-C4-C5-N6 -77°; C5-N6-O7-H18 -178°; C4-C5-C8-C9 -174°,7.3

**C#CCC/C(C#N)=N\O**

conformer,shape,relative energy (kJ/mol)
1,C2-C3-C4-C5 -178°; C3-C4-C5-C6 95°; C5-N8-O9-H15 -179°,0.0
2,C2-C3-C4-C5 60°; C3-C4-C5-C6 -101°; C5-N8-O9-H15 178°,0.1
3,C2-C3-C4-C5 -62°; C3-C4-C5-C6 -53°; C5-N8-O9-H15 -179°,0.5

**C#CCC/C(CC(C)=O)=N/O**

conformer,shape,relative energy (kJ/mol)
1,C2-C3-C4-C5 176°; C3-C4-C5-C6 -68°; C4-C5-C6-C7 111°; C5-C6-C7-C8 141°; C5-N10-O11-H22 179°,0.0
2,C2-C3-C4-C5 -54°; C3-C4-C5-C6 -52°; C4-C5-C6-C7 -74°; C5-C6-C7-C8 -89°; C5-N10-O11-H22 176°,0.5
3,C2-C3-C4-C5 180°; C3-C4-C5-C6 -76°; C4-C5-C6-C7 -82°; C5-C6-C7-C8 -84°; C5-N10-O11-H22 177°,2.2
4,C2-C3-C4-C5 63°; C3-C4-C5-C6 -92°; C4-C5-C6-C7 -81°; C5-C6-C7-C8 -89°; C5-N10-O11-H22 177°,2.5

**C#CCC/C(CC(C)=O)=N\O**

conformer,shape,relative energy (kJ/mol)
1,C2-C3-C4-C5 63°; C3-C4-C5-C6 -102°; C4-C5-C6-C7 -67°; C5-C6-C7-C8 -177°; C5-N10-O11-H22 178°,0.0
2,C2-C3-C4-C5 62°; C3-C4-C5-C6 -103°; C4-C5-C6-C7 -73°; C5-C6-C7-C8 -86°; C5-N10-O11-H22 -180°,1.3
3,C2-C3-C4-C5 63°; C3-C4-C5-C6 23°; C4-C5-C6-C7 66°; C5-C6-C7-C8 166°; C5-N10-O11-H22 178°,2.2
4,C2-C3-C4-C5 -178°; C3-C4-C5-C6 -113°; C4-C5-C6-C7 66°; C5-C6-C7-C8 178°; C5-N10-O11-H22 179°,3.3
5,C2-C3-C4-C5 180°; C3-C4-C5-C6 -98°; C4-C5-C6-C7 -72°; C5-C6-C7-C8 -85°; C5-N10-O11-H22 180°,3.8